Geometry, computed (isolated molecules, Å, at the energy minimum)

18
C6H7NO3S
S 0.017 1.141 -1.920
O 2.704 0.112 -1.341
C 1.954 0.126 -0.403
O 2.279 -0.306 0.831
C -0.602 1.155 1.667
C -1.691 -0.787 1.747
C -0.227 0.375 0.627
H -2.081 0.680 3.300
C -1.561 0.391 2.404
O -0.884 -0.820 0.653
C -0.259 -0.412 -2.777
H -0.235 2.143 1.876
H -2.286 -1.664 1.917
H -0.948 -1.041 -2.219
H 3.189 -0.613 0.759
H -0.703 -0.146 -3.736
H 0.688 -0.917 -2.946
N 0.647 0.582 -0.439
SMILES: CSN(C(=O)O)c1ccco1

28
C11H13N3O
H -2.439 -0.222 -2.515
C 2.455 2.767 0.890
H -1.839 -3.302 -0.217
C -2.413 -2.595 -0.810
C -0.169 0.311 -1.340
C 2.129 3.098 -0.440
C -0.717 -0.825 -0.780
H -1.426 -1.138 -3.413
N 0.721 -0.633 2.666
C -0.431 -1.131 0.581
H -0.884 -1.979 1.063
C 1.012 0.824 0.756
N -1.524 -1.692 -1.517
H 2.560 3.978 -0.896
C 1.277 2.300 -1.161
H -3.116 -2.070 -0.153
O -0.151 -1.611 3.217
H -0.364 0.580 -2.367
H -2.971 -3.145 -1.560
C 0.697 1.141 -0.588
C 1.909 1.650 1.474
H 1.034 2.548 -2.187
H 0.593 0.189 3.244
H 3.141 3.388 1.448
C 0.397 -0.333 1.321
H 2.192 1.387 2.484
H 0.454 -2.306 3.484
N -2.127 -1.177 -2.684
SMILES: CN(N)c1cc(NO)c2ccccc2c1

55
C18H32FN3O
C 1.049 2.743 -2.452
H -3.254 0.082 -0.067
C -1.263 -0.693 2.087
C 1.102 -1.514 2.279
H 2.531 -0.348 -2.204
N 0.628 0.439 0.130
H -4.200 0.891 2.099
H 1.104 -1.853 1.239
H 0.063 2.861 1.020
H 0.703 -2.336 4.238
H -0.006 2.495 -2.314
C 1.615 -0.253 -4.751
H -0.438 0.139 -2.556
C 0.430 -0.523 -2.517
O 1.916 1.361 1.960
H 2.515 0.615 2.052
C 0.659 0.875 1.519
H 1.433 3.108 -1.500
C 1.390 1.212 -4.405
H -2.198 0.841 3.236
C 0.648 -2.649 3.192
H -2.732 -2.119 2.792
F -1.198 -4.017 3.760
C -2.205 0.506 2.192
H 2.887 1.784 -2.972
C -1.706 -1.826 3.012
H 2.135 -1.259 2.532
C -1.726 1.670 1.322
H -1.686 -1.481 4.050
H 1.157 -2.127 -3.773
H -1.774 1.398 0.266
H -3.692 -1.348 0.587
H 1.918 1.869 -5.098
H -0.854 -3.437 1.875
H 1.107 3.559 -3.173
H 1.434 -0.433 -5.810
C -0.295 2.055 1.662
H 2.663 -0.504 -4.571
H 0.228 0.071 3.430
H 0.188 -1.291 -1.783
H 0.325 1.439 -4.514
C 0.700 -1.143 -3.895
C 1.823 1.534 -2.965
C 1.642 0.278 -2.065
C 1.628 0.662 -0.618
H 1.288 -3.523 3.073
N -3.590 0.101 1.937
C 0.187 -0.295 2.397
H -2.386 2.526 1.474
N -3.869 -0.353 0.614
H -0.228 2.401 2.695
C -0.784 -3.014 2.882
H 2.519 1.170 -0.239
H -0.247 -1.301 -4.413
H -1.282 -1.049 1.051
SMILES: C[C@@H]1CCCC[C@@H]1/C=N/[C@@]1(O)CC[C@@H](NN)[C@@H]2C[C@H](F)CC[C@H]21

55
C18H32FN3O
H -1.601 -0.079 0.635
H 1.882 -4.775 -0.531
C 0.590 -0.561 -2.077
H -2.049 -4.358 -2.224
H -1.737 0.340 -1.067
H -1.829 3.431 2.788
H 2.134 -2.299 -0.542
F -4.168 2.791 1.835
C 0.816 0.981 -0.221
H 0.002 4.641 2.995
H -0.606 2.492 -0.653
H 2.171 1.808 2.100
H -3.871 0.809 0.135
H -0.360 1.503 2.199
H 2.651 -2.056 -2.921
H 1.630 -3.429 -3.335
H -0.164 -1.678 -0.420
C 0.698 3.294 1.629
H 3.079 -3.673 -2.371
C -2.985 2.088 1.604
H 2.828 3.293 1.420
H 0.641 -3.923 0.376
C -1.282 -3.878 -1.615
H 0.302 -5.088 -2.424
C 1.017 -4.116 -0.634
O 0.935 -0.085 0.720
N 0.819 0.605 -1.621
H 0.568 4.082 0.876
H 0.254 2.350 3.948
C -0.488 2.326 1.487
H -3.168 2.294 -0.502
C 2.243 -2.995 -2.547
C -3.022 1.487 0.220
H 1.745 2.935 4.263
H 0.640 -0.627 -3.166
H -1.729 -1.885 -2.320
H 2.914 1.400 -0.242
H -2.944 1.296 2.357
H 1.906 2.714 -0.810
C -0.867 -2.552 -2.242
N 0.784 4.009 2.902
C -1.713 0.757 -0.061
C 2.009 2.578 1.342
H 1.843 -0.399 0.687
H -1.729 -3.683 -0.635
C -0.081 -4.801 -1.441
H -1.946 3.868 1.083
C 1.459 -2.787 -1.253
H -0.514 -2.722 -3.263
C 0.228 -1.869 -1.416
C -1.815 3.028 1.774
C 1.988 1.946 -0.041
H -0.383 -5.724 -0.943
N 0.789 3.202 4.077
C -0.512 1.690 0.088
SMILES: C[C@@H]1CCCC[C@@H]1/C=N\[C@@]1(O)CC[C@H](NN)[C@H]2C[C@@H](F)CC[C@@H]21